Computed conformers of O=C1CC[C@H](Cl)C[C@H]1S (isolated molecules, atoms numbered as in the SMILES, hydrogens last, ±0.1 kcal/mol):

conformer	shape	energy above the lowest (kcal/mol)
1	C7-C8-S9-H18 118°	0.00
2	C7-C8-S9-H18 -61°	0.95
3	C7-C8-S9-H18 56°	2.12
4	C7-C8-S9-H18 -68°	2.47
5	C7-C8-S9-H18 175°	3.95